## Conformers, computed (isolated molecules, atoms numbered as in the SMILES, hydrogens last, from a machine-learned potential, ±0.4 kJ/mol)

### C#Cc1ccncc1C(C)(C)C

conformer	shape	ΔE (kJ/mol)
1	C7-C8-C9-C10 0°	0.0
2	C7-C8-C9-C10 60°	12.5

### C#Cc1ccncc1C1CC1

conformer	shape	ΔE (kJ/mol)
1	C7-C8-C9-C10 101°	0.0
2	C7-C8-C9-C10 -143°	3.8

### C#Cc1ccncc1C=C

conformer	shape	ΔE (kJ/mol)
1	C7-C8-C9-C10 26°	0.0
2	C7-C8-C9-C10 170°	5.0

### C#Cc1ccncc1CO

conformer	shape	ΔE (kJ/mol)
1	C7-C8-C9-O10 112°; C8-C9-O10-H17 68°	0.0
2	C7-C8-C9-O10 0°; C8-C9-O10-H17 179°	4.2

### C#Cc1ccncc1Cc1ccccc1

conformer	shape	ΔE (kJ/mol)
1	C7-C8-C9-C10 -107°; C8-C9-C10-C11 -136°	0.0
2	C7-C8-C9-C10 -107°; C8-C9-C10-C11 37°	0.1
3	C7-C8-C9-C10 77°; C8-C9-C10-C11 72°	1.1
4	C7-C8-C9-C10 -78°; C8-C9-C10-C11 -62°	1.1
5	C7-C8-C9-C10 0°; C8-C9-C10-C11 90°	1.5

### C#Cc1ccncc1NC(C)=O

conformer	shape	ΔE (kJ/mol)
1	C7-C8-N9-C10 -1°; C8-N9-C10-C11 -178°	0.0
2	C7-C8-N9-C10 -1°; C8-N9-C10-C11 0°	17.3
3	C7-C8-N9-C10 -119°; C8-N9-C10-C11 175°	18.0
4	C7-C8-N9-C10 111°; C8-N9-C10-C11 -11°	18.2